Calculated electron affinities of radicals (gas phase, 298.15 K, ±1.9 kJ/mol):

radical,anion,electron affinity (kJ/mol)
CC(=O)CC=C=CC[NH],CC(=O)CC=C=CC[NH-],132.0
C1[N]C2CCSC2O1,C1[N-]C2CCSC2O1,138.6
C=C[N]C(C=C)CO,C=C[N-]C(C=C)CO,168.0
CC(=O)N[CH]S(C)=O,CC(=O)N[CH-]S(C)=O,168.2
CC(=O)[CH]C=C=CCN,CC(=O)[CH-]C=C=CCN,188.5
[CH2]C(=O)NCS(C)=O,[CH2-]C(=O)NCS(C)=O,198.3
CC(=O)N[CH]C(=O)S,CC(=O)N[CH-]C(=O)S,201.2
[CH2]S(=O)CNC(C)=O,[CH2-]S(=O)CNC(C)=O,210.2
O=C([CH]S)C=CCS,O=C(C=CCS)[CH-]S,213.8
[CH2]C(=O)CC=C=CCN,[CH2-]C(=O)CC=C=CCN,220.3
C=CNC(C=C)C[O],C=CNC(C=C)C[O-],236.3
[CH2]S(=O)(=O)OCP(C)C,[CH2-]S(=O)(=O)OCP(C)C,245.5
O=C(C=CCS)C[S],O=C(C=CCS)C[S-],258.8
O=C(C=CC[S])CS,O=C(C=CC[S-])CS,265.1
O=C[C]1CC(F)OC1=O,O=C[C-]1CC(F)OC1=O,309.4
CC(=O)NCC(=O)[S],CC(=O)NCC(=O)[S-],329.8